# Conformers of NCOB(O)c1nnc(Cl)o1, computed (gas phase, atoms numbered as in the SMILES, hydrogens last, from a machine-learned potential, ±0.4 kJ/mol)

| conformer | shape | ΔE (kJ/mol) |
| --- | --- | --- |
| 1 | H12-N1-C2-O3 59°; N1-C2-O3-B4 72°; C2-O3-B4-O5 -1°; O3-B4-O5-H16 179°; O3-B4-C6-N7 -180° | 0.0 |
| 2 | H12-N1-C2-O3 -166°; N1-C2-O3-B4 48°; C2-O3-B4-O5 -13°; O3-B4-O5-H16 -9°; O3-B4-C6-N7 -6°; hydrogen bond O5-H···N1 1.96 Å | 18.7 |
| 3 | H12-N1-C2-O3 57°; N1-C2-O3-B4 138°; C2-O3-B4-O5 -180°; O3-B4-O5-H16 180°; O3-B4-C6-N7 3° | 19.5 |
| 4 | H12-N1-C2-O3 60°; N1-C2-O3-B4 -179°; C2-O3-B4-O5 0°; O3-B4-O5-H16 0°; O3-B4-C6-N7 0° | 26.1 |